# Computed electron affinities of radicals (isolated molecules, 298.15 K, from a machine-learned potential, ±0.4 kcal/mol)

| radical | anion | electron affinity (kcal/mol) |
| --- | --- | --- |
| [C]#CCO[SiH3] | [C-]#CCO[SiH3] | 78.6 |